Relaxed molecules, calculated positions (Å). Atoms in no particular order

atom x y z
C1 -2.381 -0.079 0.023
H2 -1.205 2.658 1.501
H3 -2.406 -1.158 -0.140
H4 -2.778 0.408 -0.868
H5 -3.056 0.139 0.853
H6 1.828 -2.516 -2.027
H7 -1.015 2.864 -0.241
H8 -0.400 -1.550 -1.754
N9 2.872 -0.918 -1.114
H10 3.677 -1.077 -1.697
H11 -0.629 -0.229 2.762
H12 0.408 2.702 0.787
H13 2.732 0.068 -0.951
C14 0.011 -0.379 1.891
H15 1.011 -0.024 2.142
O16 0.326 0.232 -0.900
C17 1.711 -1.541 -1.579
H18 0.077 -1.451 1.702
C19 0.489 -1.026 -1.431
Si20 -0.659 0.516 0.406
C21 -0.615 2.355 0.635

Bonds of each atom but hydrogen, with their lengths:
C1: H3 1.092, H4 1.090, H5 1.092, Si20 1.862
N9: H10 1.007, H13 1.009, C17 1.397
C14: H11 1.091, H15 1.090, H18 1.091, Si20 1.859
O16: C19 1.375, Si20 1.660
C17: H6 1.079, N9 1.397, C19 1.334
C19: H8 1.081, O16 1.375, C17 1.334
Si20: C1 1.862, C14 1.859, O16 1.660, C21 1.854
C21: H2 1.091, H7 1.089, H12 1.091, Si20 1.854

Double bond: C17=C19

C19=C17 Z: O16 and N9 on the same side

SMILES: C[Si](C)(C)O/C=C\N

Atoms in the order of the SMILES: C14, Si20, C21, C1, O16, C19, C17, N9

atom x y z
C1 1.402 0.218 0.543
H2 -1.854 1.072 1.413
H3 -2.523 -1.164 0.508
H4 4.070 0.704 0.255
C5 -2.144 -0.906 -0.478
C6 2.046 -0.062 -0.592
H7 -0.615 0.390 -1.340
H8 1.944 0.651 1.377
C9 -1.032 1.094 0.711
S10 3.740 0.208 -0.942
H11 -2.959 -0.528 -1.088
H12 -0.272 -0.820 1.470
H13 1.521 -0.512 -1.426
C14 -0.043 -0.045 0.745
Cl15 -1.613 -2.441 -1.239
H16 -0.654 2.076 0.472
C17 -1.014 0.064 -0.389

Bonds of each atom but hydrogen, with their lengths:
C1: C6 1.335, H8 1.085, C14 1.483
C5: H3 1.087, H11 1.086, Cl15 1.794, C17 1.492
C6: C1 1.335, S10 1.751, H13 1.083
C9: H2 1.081, C14 1.509, H16 1.079, C17 1.507
S10: H4 1.337, C6 1.751
C14: C1 1.483, C9 1.509, H12 1.086, C17 1.497
Cl15: C5 1.794
C17: C5 1.492, H7 1.082, C9 1.507, C14 1.497

Double bond: C1=C6

C6=C1 E: S10 and C14 on opposite sides

SMILES: S/C=C/[C@H]1C[C@@H]1CCl

Atoms in the order of the SMILES: S10, C6, C1, C14, C9, C17, C5, Cl15

atom x y z
C1 -0.929 -0.465 0.716
H2 -3.755 1.125 0.837
H3 -1.287 -1.294 0.092
C4 -2.967 0.609 0.298
O5 -1.970 0.282 1.253
H6 -0.370 -0.906 1.543
H7 2.488 0.983 0.171
H8 -3.373 -0.299 -0.155
O9 -0.108 1.495 -0.439
C10 2.304 0.039 -0.345
C11 0.040 0.345 -0.121
O12 4.616 -0.354 -0.622
C13 3.486 -0.729 -0.822
N14 1.145 -0.438 -0.562
H15 3.250 -1.657 -1.364
H16 -2.572 1.263 -0.479

Bonds of each atom but hydrogen, with their lengths:
C1: H3 1.098, O5 1.389, H6 1.091, C11 1.515
C4: H2 1.085, O5 1.419, H8 1.093, H16 1.090
O5: C1 1.389, C4 1.419
O9: C11 1.202
C10: H7 1.091, C13 1.488, N14 1.272
C11: C1 1.515, O9 1.202, N14 1.424
O12: C13 1.207
C13: C10 1.488, O12 1.207, H15 1.100
N14: C10 1.272, C11 1.424

Double bonds: O9=C11, C10=N14, O12=C13

N14=C10 E: C11 and C13 on opposite sides

SMILES: COCC(=O)/N=C/C=O

Atoms in the order of the SMILES: C4, O5, C1, C11, O9, N14, C10, C13, O12

atom x y z
H1 4.440 0.275 0.979
H2 2.484 1.437 1.051
H3 -1.346 -1.685 -0.395
N4 1.995 0.796 0.455
H5 1.166 1.204 -1.942
O6 1.899 -1.255 -0.435
H7 0.061 -0.872 -2.125
H8 -1.344 0.142 -2.473
O9 -3.650 -0.173 -1.258
O10 -0.216 -0.578 1.792
S11 -2.788 0.166 -0.165
C12 -1.196 -0.607 -0.431
C13 0.258 1.145 -1.346
C14 -0.255 -0.141 0.672
H15 -2.661 -0.515 2.086
C16 -3.398 -0.614 1.293
H17 0.284 1.910 0.693
C18 3.968 -0.628 0.600
C19 -0.582 -0.090 -1.733
O20 -2.529 1.551 0.132
H21 -4.315 -0.087 1.543
H22 -3.604 -1.657 1.072
C23 2.548 -0.405 0.159
C24 0.599 1.022 0.148
H25 -0.319 2.052 -1.507
H26 4.537 -1.011 -0.242
H27 3.967 -1.387 1.379

Bonds of each atom but hydrogen, with their lengths:
N4: H2 1.003, C23 1.355, C24 1.447
O6: C23 1.223
O9: S11 1.433
O10: C14 1.203
S11: O9 1.433, C12 1.790, C16 1.762, O20 1.440
C12: H3 1.089, S11 1.790, C14 1.523, C19 1.530
C13: H5 1.088, C19 1.543, C24 1.537, H25 1.087
C14: O10 1.203, C12 1.523, C24 1.535
C16: S11 1.762, H15 1.087, H21 1.087, H22 1.086
C18: H1 1.087, C23 1.504, H26 1.086, H27 1.088
C19: H7 1.086, H8 1.087, C12 1.530, C13 1.543
O20: S11 1.440
C23: N4 1.355, O6 1.223, C18 1.504
C24: N4 1.447, C13 1.537, C14 1.535, H17 1.088

Double bonds: O6=C23, O9=S11, O10=C14, S11=O20

C12 [C@H]: H3, S11, C14 anticlockwise seen from C19

SMILES: CC(=O)N[C@H]1CC[C@H](S(C)(=O)=O)C1=O

Atoms in the order of the SMILES: C18, C23, O6, N4, C24, C13, C19, C12, S11, C16, O20, O9, C14, O10

atom x y z
H1 1.315 1.712 -1.837
H2 -1.009 -1.105 -4.197
N3 0.379 0.198 -0.808
H4 -1.616 -0.124 1.123
C5 -0.692 -0.843 -3.190
H6 -2.108 -1.410 2.242
C7 0.204 0.381 -3.219
H8 1.084 0.211 -3.847
H9 0.666 0.951 4.095
H10 -0.436 1.467 2.803
C11 0.685 0.820 -1.876
C12 0.853 0.757 0.405
H13 2.240 0.204 1.912
H14 -1.576 -0.660 -2.583
O15 0.704 1.928 0.682
P16 0.214 -0.901 2.593
H17 -1.025 0.456 4.145
C18 -1.311 -1.063 1.583
H19 -0.169 -1.694 -2.758
C20 1.436 -0.255 1.338
H21 -0.310 1.234 -3.670
C22 -0.183 0.653 3.481
H23 1.819 -1.109 0.786
H24 -1.164 -1.806 0.801

Bonds of each atom but hydrogen, with their lengths:
N3: C11 1.273, C12 1.417
C5: H2 1.088, C7 1.517, H14 1.088, H19 1.088
C7: C5 1.517, H8 1.094, C11 1.493, H21 1.093
C11: H1 1.093, N3 1.273, C7 1.493
C12: N3 1.417, O15 1.213, C20 1.495
O15: C12 1.213
P16: C18 1.836, C20 1.867, C22 1.833
C18: H4 1.089, H6 1.091, P16 1.836, H24 1.089
C20: C12 1.495, H13 1.089, P16 1.867, H23 1.087
C22: H9 1.089, H10 1.089, P16 1.833, H17 1.090

Double bonds: N3=C11, C12=O15

C11=N3 E: C7 and C12 on opposite sides

SMILES: CC/C=N/C(=O)CP(C)C

Atoms in the order of the SMILES: C5, C7, C11, N3, C12, O15, C20, P16, C18, C22

atom x y z
O1 1.319 0.132 1.307
H2 -2.416 -0.644 -0.036
H3 1.458 1.421 -1.366
C4 -0.891 0.188 2.115
H5 -2.814 -1.719 2.073
H6 -0.835 -2.266 0.817
O7 0.370 -0.325 -1.142
H8 2.316 -0.074 -1.810
H9 -1.275 -0.612 -2.280
H10 -1.624 0.928 2.425
C11 1.593 0.364 -1.119
H12 0.206 -0.294 -3.209
C13 2.204 0.293 0.261
C14 -0.362 -0.026 -2.315
H15 -0.430 -0.264 2.992
C16 0.147 0.859 1.294
O17 0.042 1.894 0.702
Si18 -1.774 -1.191 1.171
O19 3.376 0.300 0.469
H20 -0.611 1.038 -2.350

Bonds of each atom but hydrogen, with their lengths:
O1: C13 1.380, C16 1.379
C4: H10 1.087, H15 1.089, C16 1.484, Si18 1.890
O7: C11 1.404, C14 1.415
C11: H3 1.094, O7 1.404, H8 1.092, C13 1.511
C13: O1 1.380, C11 1.511, O19 1.190
C14: O7 1.415, H9 1.085, H12 1.093, H20 1.093
C16: O1 1.379, C4 1.484, O17 1.197
O17: C16 1.197
Si18: H2 1.472, C4 1.890, H5 1.474, H6 1.471
O19: C13 1.190

Double bonds: C13=O19, C16=O17

SMILES: COCC(=O)OC(=O)C[SiH3]

Atoms in the order of the SMILES: C14, O7, C11, C13, O19, O1, C16, O17, C4, Si18

atom x y z
C1 1.681 0.135 -1.575
C2 0.587 0.873 -0.880
O3 2.195 -0.827 0.585
H4 1.290 -0.540 -2.338
H5 -2.920 0.611 1.633
H6 3.929 -1.839 -0.468
C7 -1.234 -0.719 1.565
H8 0.572 -0.059 1.795
H9 2.392 0.795 -2.075
C10 2.456 -0.701 -0.587
H11 -1.696 -1.372 2.309
O12 3.500 -1.322 -1.161
H13 -1.299 1.964 0.494
C14 -0.706 0.567 -0.978
O15 -0.280 0.108 2.211
H16 -0.737 -1.358 0.833
H17 -1.015 -0.219 -1.663
C18 -1.749 1.158 -0.085
H19 0.890 1.635 -0.172
H20 -2.568 1.584 -0.668
H21 -2.974 -0.581 0.343
C22 -2.313 0.106 0.879

Bonds of each atom but hydrogen, with their lengths:
C1: C2 1.491, H4 1.091, H9 1.091, C10 1.509
C2: C1 1.491, C14 1.332, H19 1.083
O3: C10 1.207
C7: H11 1.092, O15 1.418, H16 1.091, C22 1.522
C10: C1 1.509, O3 1.207, O12 1.344
O12: H6 0.965, C10 1.344
C14: C2 1.332, H17 1.087, C18 1.495
O15: C7 1.418, H8 0.963
C18: H13 1.090, C14 1.495, H20 1.092, C22 1.534
C22: H5 1.092, C7 1.522, C18 1.534, H21 1.094

Double bonds: C2=C14, O3=C10

C2=C14 E: C1 and C18 on opposite sides

SMILES: O=C(O)C/C=C/CCCO

Atoms in the order of the SMILES: O3, C10, O12, C1, C2, C14, C18, C22, C7, O15

atom x y z
O1 1.855 0.401 0.089
O2 -0.677 -0.305 -1.675
O3 0.449 -2.016 -2.439
C4 -0.364 -0.691 0.865
N5 -0.006 -1.325 -1.564
H6 -0.529 1.794 -0.449
S7 0.846 0.671 1.141
H8 0.257 2.906 0.720
C9 -0.273 1.966 0.592
O10 0.757 -2.751 0.170
O11 -1.406 -0.853 1.418
H12 -1.152 1.935 1.234
C13 0.241 -1.731 -0.105

Bonds of each atom but hydrogen, with their lengths:
O1: S7 1.482
O2: N5 1.226
O3: N5 1.204
C4: S7 1.843, O11 1.191, C13 1.545
N5: O2 1.226, O3 1.204, C13 1.534
S7: O1 1.482, C4 1.843, C9 1.797
C9: H6 1.086, S7 1.797, H8 1.087, H12 1.089
O10: C13 1.176
O11: C4 1.191
C13: C4 1.545, N5 1.534, O10 1.176

Double bonds: O1=S7, O2=N5, C4=O11, O10=C13

SMILES: C[S@](=O)C(=O)C(=O)[N+](=O)[O-]

Atoms in the order of the SMILES: C9, S7, O1, C4, O11, C13, O10, N5, O2, O3